Tautomeric equilibria, computed (gas phase, 298.15 K, ±0.016 eV)

| tautomer A | tautomer B | ΔH (A to B) (eV) | ΔG (A to B) (eV) | B at equilibrium (%) |
| --- | --- | --- | --- | --- |
| N#CC(O)C(=O)CO | N#CC(=O)C(O)CO | 0.078 | 0.075 | 5 |
| N#CC(O)C(=O)CO | N#CC(O)C(O)=CO | 0.349 | 0.320 | <1 |
| N#CC(O)C(=O)CO | N#CC(O)C(O)C=O | 0.032 | 0.047 | 14 |
| N#CC(O)C(=O)CO | N#CC(O)=C(O)CO | 0.181 | 0.161 | <1 |
| NC(=O)CC(=O)CO | N=C(O)CC(O)=CO | 0.915 | 0.943 | <1 |
| NC(=O)CC(=O)CO | N=C(O)CC(=O)CO | 0.573 | 0.589 | <1 |
| NC(=O)CC(=O)CO | NC(O)=CC(=O)CO | 0.151 | 0.171 | <1 |
| NC(=O)CC(=O)CO | NC(=O)C=C(O)CO | 0.051 | 0.052 | 12 |
| NCCC(=O)C(O)O | NCCC(O)=C(O)O | 0.363 | 0.337 | <1 |
| NCCC(=O)C(O)O | NCC=C(O)C(O)O | 0.331 | 0.319 | <1 |
| NCCC(=O)C(O)O | NCCC(O)C(=O)O | -0.672 | -0.662 | >99 |
| O=C(CBr)C(O)Cl | O=C(Cl)C(O)CBr | -0.227 | -0.235 | >99 |
| O=C(CBr)C(O)Cl | OC(=CBr)C(O)Cl | 0.384 | 0.385 | <1 |
| O=C(CBr)C(O)Cl | OC(Cl)=C(O)CBr | 0.411 | 0.413 | <1 |
| O=C(CCO)C(O)Br | OCCC(O)=C(O)Br | 0.591 | 0.593 | <1 |
| O=C(CCO)C(O)Br | OCC=C(O)C(O)Br | 0.464 | 0.461 | <1 |
| O=C(CCO)C(O)Br | O=C(Br)C(O)CCO | -0.080 | -0.080 | 96 |
| O=C(CO)C(O)B(O)O | OC=C(O)C(O)B(O)O | 0.522 | 0.517 | <1 |
| O=C(CO)C(O)B(O)O | O=C(B(O)O)C(O)CO | 0.221 | 0.226 | <1 |
| O=C(CO)C(O)B(O)O | O=CC(O)C(O)B(O)O | 0.185 | 0.195 | <1 |
| O=C(CO)C(O)B(O)O | OCC(O)=C(O)B(O)O | 0.192 | 0.218 | <1 |
| O=C(CO)C(O)CF | O=CC(O)C(O)CF | 0.062 | 0.081 | 4 |
| O=C(CO)C(O)CF | O=C(CF)C(O)CO | 0.021 | 0.028 | 25 |
| O=C(CO)C(O)CF | OC=C(O)C(O)CF | 0.302 | 0.316 | <1 |
| O=C(CO)C(O)CF | OCC(O)=C(O)CF | 0.398 | 0.398 | <1 |
| O=C(CO)CCl | OCC(O)=CCl | 0.361 | 0.371 | <1 |
| O=C(CO)CCl | OC=C(O)CCl | 0.256 | 0.272 | <1 |
| O=C(CO)CCl | O=CC(O)CCl | 0.070 | 0.087 | 3 |
| O=C(CO)C[N+](=O)[O-] | O=CC(O)C[N+](=O)[O-] | -0.014 | 0.023 | 29 |
| O=C(CO)C[N+](=O)[O-] | O=CC(O)C=[N+]([O-])O | 0.496 | 0.513 | <1 |
| O=C(CO)C[N+](=O)[O-] | O=[N+]([O-])CC(O)=CO | 0.255 | 0.238 | <1 |
| O=C(CO)C[N+](=O)[O-] | O=C(C=[N+]([O-])O)CO | 0.199 | 0.246 | <1 |
| O=C(C[SiH3])C(O)S | O=C(S)C(O)C[SiH3] | -0.107 | -0.105 | 98 |
| O=C(C[SiH3])C(O)S | OC(=C[SiH3])C(O)S | 0.495 | 0.490 | <1 |
| O=C(C[SiH3])C(O)S | OC(=S)C(O)C[SiH3] | 0.046 | 0.065 | 7 |
| O=C(C[SiH3])C(O)S | OC(S)=C(O)C[SiH3] | 0.407 | 0.407 | <1 |
| O=CC(O)C(=O)CF | O=C(CF)C(O)=CO | -0.146 | -0.137 | >99 |
| O=CC(O)C(=O)CF | O=CC(O)=C(O)CF | -0.062 | -0.051 | 88 |
| O=CC(O)C(=O)CF | O=C(CO)C(O)=CF | 0.115 | 0.116 | 1 |
| O=CC(O)C(=O)CF | O=CC(O)C(O)=CF | 0.352 | 0.356 | <1 |
| C=C(C)C(O)C(O)C=O | CC(C)=C(O)C(O)C=O | -0.205 | -0.219 | >99 |
| C=C(C)C(O)C(O)C=O | CC(C)C(O)C(=O)C=O | -0.362 | -0.377 | >99 |
| C=C(C)C(O)C(O)C=O | C=C(C)C(O)=C(O)CO | 0.200 | 0.197 | <1 |
| C=C(C)C(O)C(O)C=O | C=C(C)C(O)C(O)=CO | 0.255 | 0.245 | <1 |